# Computed effects of one substituent (isolated molecules, 298.15 K, ±2 kJ/mol)

## Bond dissociation enthalpy

substituent: molecule | product | bond dissociation enthalpy (kJ/mol)
H: COC(=O)CC(C)=O | COC(=O)[CH]C(C)=O + [H] | 385.3
amino: CC(=O)CC(=O)OCN | CC(=O)[CH]C(=O)OCN + [H] | 385.3
2-thienyl: CC(=O)CC(=O)OCc1cccs1 | CC(=O)[CH]C(=O)OCc1cccs1 + [H] | 386.5
cyclopropyl: CC(=O)CC(=O)OCC1CC1 | CC(=O)[CH]C(=O)OCC1CC1 + [H] | 387.0
fluoro: CC(=O)CC(=O)OCF | CC(=O)[CH]C(=O)OCF + [H] | 387.3
hydroxy: CC(=O)CC(=O)OCO | CC(=O)[CH]C(=O)OCO + [H] | 387.5
chloro: CC(=O)CC(=O)OCCl | CC(=O)[CH]C(=O)OCCl + [H] | 387.6
ethynyl: C#CCOC(=O)CC(C)=O | C#CCOC(=O)[CH]C(C)=O + [H] | 387.7
aminomethyl: CC(=O)CC(=O)OCCN | CC(=O)[CH]C(=O)OCCN + [H] | 388.0
methoxy: COCOC(=O)CC(C)=O | COCOC(=O)[CH]C(C)=O + [H] | 388.9
cyano: CC(=O)CC(=O)OCC#N | CC(=O)[CH]C(=O)OCC#N + [H] | 389.3
nitro: CC(=O)CC(=O)OC[N+](=O)[O-] | CC(=O)[CH]C(=O)OC[N+](=O)[O-] + [H] | 389.4
benzyl: CC(=O)CC(=O)OCCc1ccccc1 | CC(=O)[CH]C(=O)OCCc1ccccc1 + [H] | 389.5
formyl: CC(=O)CC(=O)OCC=O | CC(=O)[CH]C(=O)OCC=O + [H] | 390.0
phenyl: CC(=O)CC(=O)OCc1ccccc1 | CC(=O)[CH]C(=O)OCc1ccccc1 + [H] | 390.2
acetyl: CC(=O)COC(=O)CC(C)=O | CC(=O)[CH]C(=O)OCC(C)=O + [H] | 390.4
methoxycarbonyl: COC(=O)COC(=O)CC(C)=O | COC(=O)COC(=O)[CH]C(C)=O + [H] | 390.8
hydroxymethyl: CC(=O)CC(=O)OCCO | CC(=O)[CH]C(=O)OCCO + [H] | 396.4
carbamoyl: CC(=O)CC(=O)OCC(N)=O | CC(=O)[CH]C(=O)OCC(N)=O + [H] | 399.7
acetamido: CC(=O)CC(=O)OCNC(C)=O | CC(=O)[CH]C(=O)OCNC(C)=O + [H] | 402.4

isopropyl: CCCOC(=O)c1cccc(C(C)C)c1 | [CH2]CC + CC(C)c1cccc(C([O])=O)c1 | 375.1
methyl: CCCOC(=O)c1cccc(C)c1 | [CH2]CC + Cc1cccc(C([O])=O)c1 | 375.2
H: CCCOC(=O)c1ccccc1 | [CH2]CC + [O]C(=O)c1ccccc1 | 376.1
methoxy: CCCOC(=O)c1cccc(OC)c1 | [CH2]CC + COc1cccc(C([O])=O)c1 | 376.2
phenyl: CCCOC(=O)c1cccc(-c2ccccc2)c1 | [CH2]CC + [O]C(=O)c1cccc(-c2ccccc2)c1 | 376.2
vinyl: C=Cc1cccc(C(=O)OCCC)c1 | C=Cc1cccc(C([O])=O)c1 + [CH2]CC | 376.2
methylthio: CCCOC(=O)c1cccc(SC)c1 | [CH2]CC + CSc1cccc(C([O])=O)c1 | 376.7
hydroxymethyl: CCCOC(=O)c1cccc(CO)c1 | [CH2]CC + [O]C(=O)c1cccc(CO)c1 | 376.9
acetamido: CCCOC(=O)c1cccc(NC(C)=O)c1 | [CH2]CC + CC(=O)Nc1cccc(C([O])=O)c1 | 377.4
hydroxy: CCCOC(=O)c1cccc(O)c1 | [CH2]CC + [O]C(=O)c1cccc(O)c1 | 377.4
acetoxy: CCCOC(=O)c1cccc(OC(C)=O)c1 | [CH2]CC + CC(=O)Oc1cccc(C([O])=O)c1 | 377.7
ethynyl: C#Cc1cccc(C(=O)OCCC)c1 | C#Cc1cccc(C([O])=O)c1 + [CH2]CC | 378.4
methoxycarbonyl: CCCOC(=O)c1cccc(C(=O)OC)c1 | [CH2]CC + COC(=O)c1cccc(C([O])=O)c1 | 378.4
acetyl: CCCOC(=O)c1cccc(C(C)=O)c1 | [CH2]CC + CC(=O)c1cccc(C([O])=O)c1 | 379.1
fluoro: CCCOC(=O)c1cccc(F)c1 | [CH2]CC + [O]C(=O)c1cccc(F)c1 | 379.1
carbamoyl: CCCOC(=O)c1cccc(C(N)=O)c1 | [CH2]CC + NC(=O)c1cccc(C([O])=O)c1 | 379.5
carboxy: CCCOC(=O)c1cccc(C(=O)O)c1 | [CH2]CC + [O]C(=O)c1cccc(C(=O)O)c1 | 379.7
bromo: CCCOC(=O)c1cccc(Br)c1 | [CH2]CC + [O]C(=O)c1cccc(Br)c1 | 379.9
trifluoromethyl: CCCOC(=O)c1cccc(C(F)(F)F)c1 | [CH2]CC + [O]C(=O)c1cccc(C(F)(F)F)c1 | 381.6
nitro: CCCOC(=O)c1cccc([N+](=O)[O-])c1 | [CH2]CC + [O]C(=O)c1cccc([N+](=O)[O-])c1 | 384.2

## Hydration of the carbonyl group with O

substituent: molecule | product | reaction enthalpy (kJ/mol)
trifluoromethyl: O=CCC(CF)CC(F)(F)F | OC(O)CC(CF)CC(F)(F)F | -26.8
chloromethyl: O=CCC(CF)CCCl | OC(O)CC(CF)CCCl | -26.4
H: CC(CF)CC=O | CC(CF)CC(O)O | -26.4
phenoxy: O=CCC(CF)COc1ccccc1 | OC(O)CC(CF)COc1ccccc1 | -26.1
difluoromethyl: O=CCC(CF)CC(F)F | OC(O)CC(CF)CC(F)F | -24.6
2-hydroxyethyl: O=CCC(CF)CCCO | OCCCC(CF)CC(O)O | -18.6